Calculated conformers of COc1ccc([C@H](C)F)cc1 (gas phase, atoms numbered as in the SMILES, hydrogens last, machine-learned potential, ±0.4 kJ/mol)

conformer: shape, energy above the lowest (kJ/mol)
1: C1-O2-C3-C4 -179°; C5-C6-C7-C8 71°, 0.0
2: C1-O2-C3-C4 -179°; C5-C6-C7-C8 -76°, 0.6